Calculated isomers of C7H16BNO3 (isolated molecules, 298.15 K, from a machine-learned potential, ±0.9 kJ/mol):

isomer	enthalpy above the lowest of these (kJ/mol)
CCO[C@H]1CNC[C@H](B(O)O)C1	0
CCO[C@H]1CNC[C@@H](B(O)O)C1	2